Bonds broken and formed, computed (isolated molecules, 298.15 K, bond dissociation enthalpies in kcal/mol, ±0.5 kcal/mol)

NCc1cccnc1 + F -> FCc1cccnc1 + N: ΔH 3.9 kcal/mol
  broken: C-N in NCc1cccnc1 73.5, F-H in F 136.3
  formed: C-F in FCc1cccnc1 98.7, N-H in N 107.2

Nc1cccnc1C=O + CCl -> Cc1ncccc1N + O=CCl: ΔH -0.8 kcal/mol
  broken: C-C in Nc1cccnc1C=O 97.8, C-Cl in CCl 83.6
  formed: C-C in Cc1ncccc1N 99.3, C-Cl in O=CCl 82.9

Nc1ncccc1F + Br -> Fc1cccnc1Br + N: ΔH 9.5 kcal/mol
  broken: C-N in Nc1ncccc1F 106.0, Br-H in Br 87.2
  formed: C-Br in Fc1cccnc1Br 76.5, N-H in N 107.2

O=Cc1cccnc1 + CCl -> Cc1ncccc1C=O + Cl: ΔH -11.0 kcal/mol
  broken: C-H in O=Cc1cccnc1 107.4, C-Cl in CCl 83.6
  formed: C-C in Cc1ncccc1C=O 99.0, H-Cl in Cl 103.0

O=Cc1ncccc1O + CCl -> CO + O=Cc1ncccc1Cl: ΔH 17.6 kcal/mol
  broken: O-C in O=Cc1ncccc1O 119.8, C-Cl in CCl 83.6
  formed: O-C in CO 91.8, C-Cl in O=Cc1ncccc1Cl 94.0